Isomers (calculated, isolated molecules, 298.15 K):

**C12H17NO3S (±0.03 eV)**

isomer: enthalpy above the lowest of these (eV)
- CC(C)c1cccc(NC(=O)CS(C)(=O)=O)c1: 0.000
- CC(C)CC(=O)Nc1cccc(S(C)(=O)=O)c1: 0.099
- COC(=O)C[C@@H](N)c1cc(S)cc(CCO)c1: 0.315
- NS(=O)(=O)[C@@H]1CCCC[C@H]1Oc1ccccc1: 0.379
- CC(=O)c1cccc(S(=O)(=O)NCC(C)C)c1: 0.527
- CC(=O)CNS(=O)(=O)c1cccc(C(C)C)c1: 0.531
- CC(C)(C)CNS(=O)(=O)c1cccc(C=O)c1: 0.695
- CC(C)(C)c1cccc(S(=O)(=O)NCC=O)c1: 0.851

**C12H19PS (±0.01 eV)**

- CP(C)[C@H]1CC[C@H](c2cccs2)CC1: 0.000
- CP(C)[C@H]1CC[C@@H](c2cccs2)CC1: 0.056